# Calculated reaction enthalpies from bond strengths (gas phase, 298.15 K, bond dissociation enthalpies in kJ/mol, ±1.8 kJ/mol)

Brc1conn1 + hydrogen chloride, Cl -> Clc1conn1 + hydrogen bromide, Br; broken C-Br in Brc1conn1 359, Cl-H in hydrogen chloride, Cl 431; formed C-Cl in Clc1conn1 421, Br-H in hydrogen bromide, Br 365; ΔH 790 - 786 = 4 kJ/mol